Computed bond lengths and angles (isolated molecules, atoms numbered as in the SMILES, hydrogens last)

NC(=O)C1(/C=N/O)CCCCC1

| bond | length (Å) |
| --- | --- |
| N1-C2 | 1.356 |
| C2=O3 | 1.215 |
| C2-C4 | 1.542 |
| C4-C5 | 1.504 |
| C5=N6 | 1.273 |
| N6-O7 | 1.404 |
| C4-C8 | 1.533 |
| C8-C9 | 1.524 |
| C9-C10 | 1.524 |
| C10-C11 | 1.524 |
| C11-C12 | 1.525 |
| C12-C4 | 1.543 |

| angle | value (degrees) |
| --- | --- |
| N1-C2-O3 | 122.5 |
| N1-C2-C4 | 115.3 |
| O3-C2-C4 | 122.1 |
| C2-C4-C5 | 109.9 |
| C2-C4-C8 | 109.0 |
| C2-C4-C12 | 106.5 |
| C5-C4-C8 | 109.0 |
| C5-C4-C12 | 112.5 |
| C8-C4-C12 | 109.9 |
| C4-C5-N6 | 121.3 |
| C5-N6-O7 | 110.6 |
| C4-C8-C9 | 111.8 |
| C8-C9-C10 | 110.9 |
| C9-C10-C11 | 110.6 |

NC(=O)[C@@]1(/C=N/O)CCCCCO1

| bond | length (Å) |
| --- | --- |
| N1-C2 | 1.348 |
| C2=O3 | 1.216 |
| C2-C4 | 1.537 |
| C4-C5 | 1.509 |
| C5=N6 | 1.271 |
| N6-O7 | 1.400 |
| C4-C8 | 1.531 |
| C8-C9 | 1.529 |
| C9-C10 | 1.528 |
| C10-C11 | 1.524 |
| C11-C12 | 1.517 |
| C12-O13 | 1.428 |
| O13-C4 | 1.427 |

| angle | value (degrees) |
| --- | --- |
| N1-C2-O3 | 124.3 |
| N1-C2-C4 | 115.6 |
| O3-C2-C4 | 120.1 |
| C2-C4-C5 | 106.9 |
| C2-C4-C8 | 108.3 |
| C2-C4-O13 | 106.6 |
| C5-C4-C8 | 112.8 |
| C5-C4-O13 | 107.9 |
| C8-C4-O13 | 113.9 |
| C4-C5-N6 | 120.2 |
| C5-N6-O7 | 110.6 |
| C4-C8-C9 | 113.8 |
| C8-C9-C10 | 112.7 |
| C9-C10-C11 | 114.9 |

NC(=O)[C@@]1(/C=N\O)CCCCCO1

| bond | length (Å) |
| --- | --- |
| N1-C2 | 1.347 |
| C2=O3 | 1.217 |
| C2-C4 | 1.544 |
| C4-C5 | 1.522 |
| C5=N6 | 1.274 |
| N6-O7 | 1.403 |
| C4-C8 | 1.535 |
| C8-C9 | 1.529 |
| C9-C10 | 1.523 |
| C10-C11 | 1.522 |
| C11-C12 | 1.520 |
| C12-O13 | 1.426 |
| O13-C4 | 1.418 |

| angle | value (degrees) |
| --- | --- |
| N1-C2-O3 | 124.2 |
| N1-C2-C4 | 115.4 |
| O3-C2-C4 | 120.3 |
| C2-C4-C5 | 105.1 |
| C2-C4-C8 | 107.1 |
| C2-C4-O13 | 107.5 |
| C5-C4-C8 | 108.9 |
| C5-C4-O13 | 111.1 |
| C8-C4-O13 | 116.5 |
| C4-C5-N6 | 129.2 |
| C5-N6-O7 | 112.8 |
| C4-C8-C9 | 115.1 |
| C8-C9-C10 | 113.9 |
| C9-C10-C11 | 114.2 |